Computed vibrations (isolated molecules, harmonic):

O=C(Nc1ccccc1)c1ccncn1, C11H9N3O

Vibrational wavenumbers, cm⁻¹: 37, 44, 85, 92, 160, 217, 262, 288, 349, 371, 413, 466, 478, 520, 586, 625, 675, 688, 705, 720, 725, 768, 814, 847, 849, 887, 913, 924, 986, 986, 1006, 1011, 1016, 1026, 1050, 1081, 1107, 1153, 1174, 1185, 1199, 1214, 1271, 1306, 1325, 1345, 1360, 1421, 1480, 1501, 1534, 1586, 1603, 1631, 1648, 1654, 1750, 3172, 3186, 3188, 3197, 3198, 3212, 3234, 3250, 3554
Zero-point energy: 5.041 eV
Entropy at 298.15 K (vibrations below 60 cm^-1 counted as 60): 451.3 J/(mol K)
Rotational constants (GHz): 2.078, 0.282, 0.249

C=C[C@@H](C)CCC1CC1, C9H16

Vibrational wavenumbers, cm⁻¹: 42, 69, 76, 123, 152, 231, 249, 289, 314, 343, 414, 431, 526, 692, 766, 785, 811, 831, 856, 917, 932, 955, 958, 991, 1010, 1023, 1046, 1061, 1074, 1084, 1131, 1141, 1164, 1203, 1219, 1228, 1254, 1280, 1314, 1324, 1344, 1353, 1386, 1409, 1432, 1463, 1472, 1485, 1500, 1504, 1508, 1519, 1693, 3009, 3017, 3022, 3029, 3048, 3069, 3102, 3118, 3122, 3138, 3142, 3144, 3149, 3224, 3232, 3238
Zero-point energy: 6.210 eV
Entropy at 298.15 K (vibrations below 60 cm^-1 counted as 60): 424.5 J/(mol K)
Rotational constants (GHz): 2.867, 0.756, 0.659

CCO/C(=N/O)[C@@H](C)S[C@@H]1[C@@H](SC)[C@@H]1[N+](=O)[O-], C9H16N2O4S2

Vibrational wavenumbers, cm⁻¹: 18, 21, 42, 45, 53, 73, 93, 98, 110, 138, 154, 160, 183, 204, 210, 231, 237, 259, 273, 298, 312, 354, 358, 360, 385, 449, 486, 566, 602, 660, 674, 733, 734, 743, 793, 818, 822, 838, 903, 921, 951, 974, 980, 997, 1000, 1019, 1042, 1065, 1093, 1106, 1116, 1119, 1149, 1187, 1205, 1237, 1264, 1303, 1306, 1309, 1351, 1358, 1392, 1396, 1401, 1412, 1424, 1451, 1475, 1490, 1495, 1499, 1507, 1508, 1528, 1597, 1696, 3046, 3051, 3052, 3054, 3097, 3117, 3132, 3133, 3137, 3140, 3145, 3150, 3159, 3168, 3236, 3849
Zero-point energy: 7.035 eV
Entropy at 298.15 K (vibrations below 60 cm^-1 counted as 60): 621.1 J/(mol K)
Rotational constants (GHz): 0.562, 0.225, 0.196

CCO/C(=N/O)[C@@H](C)S[C@@H]1[C@H](SC)[C@H]1[N+](=O)[O-], C9H16N2O4S2

Vibrational wavenumbers, cm⁻¹: 24, 26, 58, 62, 71, 79, 97, 101, 112, 142, 150, 159, 178, 214, 227, 228, 245, 263, 266, 289, 308, 314, 371, 376, 400, 482, 508, 567, 602, 673, 682, 702, 737, 740, 748, 819, 822, 885, 919, 921, 939, 977, 984, 999, 1004, 1021, 1055, 1065, 1083, 1114, 1116, 1117, 1149, 1187, 1209, 1238, 1259, 1295, 1303, 1309, 1352, 1360, 1389, 1396, 1406, 1412, 1425, 1452, 1475, 1490, 1495, 1499, 1507, 1508, 1528, 1604, 1696, 3046, 3051, 3052, 3055, 3098, 3118, 3130, 3133, 3138, 3139, 3146, 3149, 3161, 3168, 3235, 3839
Zero-point energy: 7.045 eV
Entropy at 298.15 K (vibrations below 60 cm^-1 counted as 60): 616.6 J/(mol K)
Rotational constants (GHz): 0.494, 0.257, 0.207